**Proton affinities, calculated (gas phase, 298.15 K, ±0.02 eV)**

CC(Br)CN(C)C:

{"ion_formed": "CC(Br)C[NH+](C)C", "atom": "N", "proton_affinity_ev": 9.956}

CC(Br)CS(C)(=O)=O:

{"ion_formed": "CC(Br)CS(C)(=O)=[OH+]", "atom": "O", "proton_affinity_ev": 8.532}

CC(C#N)CC(C)(C)C:

{"ion_formed": "CC(C#[NH+])CC(C)(C)C", "atom": "N", "proton_affinity_ev": 8.482}